# Computed reaction energies (gas phase, 298.15 K, from a machine-learned potential, ±3 kJ/mol)

reaction                                                                               ΔH (kJ/mol)
O=C(O)C(=O)CC(F)F + ClCl (chlorine) -> O=C(O)C(=O)CC(F)(F)Cl + Cl (hydrogen chloride)  -115
O=C(O)C(=O)CC(F)F + ClCl (chlorine) -> O=C(O)C(=O)C(Cl)C(F)F + Cl (hydrogen chloride)  -94
O=C(O)C(=O)CC(F)F + [H][H] (hydrogen) -> O=C(O)C(O)CC(F)F                              -93
O=C(O)C(=O)CC(F)F + NO (hydroxylamine) -> O=C(O)C(CC(F)F)=NO + O (water)               -62